# Tautomeric equilibria, calculated (gas phase, 298.15 K, ±1.5 kJ/mol)

tautomer A: tautomer B, ΔH (A to B) (kJ/mol), ΔG (A to B) (kJ/mol), B at equilibrium (%)
CC(=O)OCCC=O: C=C(O)OCCC=O, 107, 114, <1
CC(=O)OCCC=O: CC(=O)OCC=CO, 14, 19, <1
CC(=O)OCCC=O: C=C(O)OCC=CO, 142, 147, <1